Enthalpies of isomers (computed, isolated molecules, 298.15 K)

C8H12S (±0.008 eV)

isomer	enthalpy above the lowest of these (eV)
C=C(C)[C@H]1C[C@@H]1/C=C\S	0.000
C=C(C)[C@H]1C[C@H]1/C=C\S	0.008
C=C(C)[C@H]1C[C@H]1/C=C/S	0.028
C=C(C)[C@H]1C[C@@H]1/C=C/S	0.067

C8H15NO2 (±0.02 eV)

isomer	enthalpy above the lowest of these (eV)
C1CO[C@H]2CCNCO[C@H]2C1	0.000
CCC/C(=N\C[C@H]1CO1)OC	0.984

C12H11FO (±0.01 eV)

isomer	enthalpy above the lowest of these (eV)
O[C@@H]1C=C[C@@H](c2ccc(F)cc2)C=C1	0.000
O[C@@H]1C=C[C@H](c2ccc(F)cc2)C=C1	0.012

C10H14O2 (±0.01 eV)

isomer	enthalpy above the lowest of these (eV)
C#C[C@H]1CCC[C@H](C(=O)OC)C1	0.000
C#C[C@H]1CCC[C@@H](C(=O)OC)C1	0.006

C10H16O3 (±0.01 eV)

isomer	enthalpy above the lowest of these (eV)
CO[C@]12COC[C@H]1C[C@H](C(C)=O)C2	0.000
CO[C@]12COC[C@H]1C[C@@H](C(C)=O)C2	0.013
CO[C@]12COC[C@@H]1C[C@H](C(C)=O)C2	0.409
CO[C@]12COC[C@@H]1C[C@@H](C(C)=O)C2	0.436

C3H5NO (±0.007 eV)

isomer	enthalpy above the lowest of these (eV)
N=C/C=C\O	0.000
N=C/C=C/O	0.337

C6H10F3NO3 (±0.02 eV)

isomer	enthalpy above the lowest of these (eV)
NC[C@H](COC(F)(F)F)CC(=O)O	0.000
CC(=O)O[C@H](CN)COC(F)(F)F	0.316
C[C@H](CN)OC(=O)COC(F)(F)F	0.496
CN(C)COC(=O)OCC(F)(F)F	0.719
COC(CC(N)=O)(OC)C(F)(F)F	0.821
CN(C)[C@H](O)C(=O)OCC(F)(F)F	0.911
CN(C)COC(=O)COC(F)(F)F	0.928
COCN(C)C(=O)COC(F)(F)F	1.140
CN(C)CC(=O)[C@H](O)OC(F)(F)F	1.212
CC(C)(C)N(OC(F)(F)F)C(=O)O	1.314
CO/C(CCO)=N/COC(F)(F)F	1.370
CO[C@H]1CNCO[C@@H]1OC(F)(F)F	1.478

C7H12F3N (±0.009 eV)

isomer	enthalpy above the lowest of these (eV)
NC[C@H]1CCC[C@@H]1C(F)(F)F	0.000
NC[C@H]1CCC[C@H]1C(F)(F)F	0.097